Computed conformers of C#C[C@](N)(OC(F)(F)F)c1c(CC)nnc2snnc12 (gas phase, atoms numbered as in the SMILES, hydrogens last, machine-learned potential, ±0.4 kJ/mol)

| conformer | shape | ΔE (kJ/mol) |
| --- | --- | --- |
| 1 | C2-C3-N4-H22 174°; C2-C3-O5-C6 43°; C3-O5-C6-F7 -82°; C2-C3-C10-C11 50°; C10-C11-C12-C13 103°; hydrogen bond N4-H···N19 2.11 Å | 0.0 |
| 2 | C2-C3-N4-H22 -32°; C2-C3-O5-C6 163°; C3-O5-C6-F7 -81°; C2-C3-C10-C11 64°; C10-C11-C12-C13 111°; hydrogen bond N4-H···N19 1.94 Å | 2.2 |
| 3 | C2-C3-N4-H22 -2°; C2-C3-O5-C6 81°; C3-O5-C6-F7 -159°; C2-C3-C10-C11 57°; C10-C11-C12-C13 105°; hydrogen bond N4-H···N19 1.95 Å | 4.2 |
| 4 | C2-C3-N4-H22 -168°; C2-C3-O5-C6 -75°; C3-O5-C6-F7 -81°; C2-C3-C10-C11 -2°; C10-C11-C12-C13 96°; hydrogen bond N4-H···N19 2.19 Å | 7.5 |